**Computed conformers (gas phase, atoms numbered as in the SMILES, hydrogens last, machine-learned potential, ±0.1 kcal/mol)**

CO[C@@H]1CC[C@@]2(C)OC[C@H](OCS(C)(=O)=O)[C@H]2C1:

conformer,shape,energy above the lowest (kcal/mol)
1,C1-O2-C3-C4 -159°; C9-C10-O11-C12 171°; C10-O11-C12-S13 -88°; O11-C12-S13-C14 -59°,0.00
2,C1-O2-C3-C4 -79°; C9-C10-O11-C12 140°; C10-O11-C12-S13 -84°; O11-C12-S13-C14 -59°,0.58
3,C1-O2-C3-C4 -174°; C9-C10-O11-C12 88°; C10-O11-C12-S13 89°; O11-C12-S13-C14 59°,0.60
4,C1-O2-C3-C4 -67°; C9-C10-O11-C12 169°; C10-O11-C12-S13 -88°; O11-C12-S13-C14 -59°,0.83
5,C1-O2-C3-C4 -68°; C9-C10-O11-C12 79°; C10-O11-C12-S13 116°; O11-C12-S13-C14 -55°; O2 on C3 axial; C7 on C6 equatorial; O8 on C6 axial; C10 on C17 equatorial,1.16

CO[C@@H]1CC[C@]2(C)OC[C@@H](OCS(C)(=O)=O)[C@@H]2C1:

conformer,shape,energy above the lowest (kcal/mol)
1,C1-O2-C3-C4 -161°; C9-C10-O11-C12 175°; C10-O11-C12-S13 84°; O11-C12-S13-C14 56°; O2 on C3 axial; C7 on C6 axial; O8 on C6 equatorial; C10 on C17 axial,0.00
2,C1-O2-C3-C4 -73°; C9-C10-O11-C12 -170°; C10-O11-C12-S13 88°; O11-C12-S13-C14 59°; O2 on C3 equatorial; C7 on C6 equatorial; O8 on C6 axial; C10 on C17 equatorial,0.25
3,C1-O2-C3-C4 -70°; C9-C10-O11-C12 -116°; C10-O11-C12-S13 81°; O11-C12-S13-C14 62°; O2 on C3 equatorial; C7 on C6 equatorial; O8 on C6 axial; C10 on C17 equatorial,0.85
4,C1-O2-C3-C4 -167°; C9-C10-O11-C12 -77°; C10-O11-C12-S13 -88°; O11-C12-S13-C14 -59°; O2 on C3 equatorial; C7 on C6 equatorial; O8 on C6 axial; C10 on C17 equatorial,0.93
5,C1-O2-C3-C4 -69°; C9-C10-O11-C12 -79°; C10-O11-C12-S13 -175°; O11-C12-S13-C14 -57°; O2 on C3 axial; C7 on C6 axial; O8 on C6 equatorial; C10 on C17 axial,2.44

CO[C@@H]1CC[C@]2(C)OC[C@@H](OCS(C)(=O)=O)[C@H]2C1:

conformer,shape,energy above the lowest (kcal/mol)
1,C1-O2-C3-C4 -169°; C9-C10-O11-C12 -104°; C10-O11-C12-S13 -86°; O11-C12-S13-C14 -60°; O2 on C3 axial; C7 on C6 axial; O8 on C6 equatorial; C10 on C17 equatorial,0.00
2,C1-O2-C3-C4 -163°; C9-C10-O11-C12 -114°; C10-O11-C12-S13 80°; O11-C12-S13-C14 60°; O2 on C3 axial; C7 on C6 axial; O8 on C6 equatorial; C10 on C17 equatorial,0.57
3,C1-O2-C3-C4 -160°; C9-C10-O11-C12 -163°; C10-O11-C12-S13 -147°; O11-C12-S13-C14 -55°; O2 on C3 axial; C7 on C6 axial; O8 on C6 equatorial; C10 on C17 equatorial,1.51
4,C1-O2-C3-C4 -71°; C9-C10-O11-C12 -72°; C10-O11-C12-S13 129°; O11-C12-S13-C14 55°; O2 on C3 axial; C7 on C6 axial; O8 on C6 equatorial; C10 on C17 equatorial,1.64
5,C1-O2-C3-C4 -74°; C9-C10-O11-C12 -78°; C10-O11-C12-S13 -173°; O11-C12-S13-C14 -56°; O2 on C3 axial; C7 on C6 axial; O8 on C6 equatorial; C10 on C17 equatorial,2.45

O=C(N[C@@H]1CCNC1)c1cccc2ccncc12:

conformer,shape,energy above the lowest (kcal/mol)
1,O1-C2-N3-C4 -5°; C2-N3-C4-C5 -86°; O1-C2-C9-C10 -138°,0.00
2,O1-C2-N3-C4 6°; C2-N3-C4-C5 -164°; O1-C2-C9-C10 134°,0.51
3,O1-C2-N3-C4 3°; C2-N3-C4-C5 64°; O1-C2-C9-C10 129°,0.74
4,O1-C2-N3-C4 7°; C2-N3-C4-C5 -164°; O1-C2-C9-C10 -42°,1.14
5,O1-C2-N3-C4 2°; C2-N3-C4-C5 -167°; O1-C2-C9-C10 133°,1.81

CCOc1ccc(C)c(S)c1/C=N/[C@@H]1CC[C@@H]1C(C)(C)C:

conformer,shape,energy above the lowest (kcal/mol)
1,C1-C2-O3-C4 180°; C2-O3-C4-C5 0°; C7-C9-S10-H32 179°; C9-C11-C12-N13 -2°; C12-N13-C14-C15 -124°,0.00
2,C1-C2-O3-C4 175°; C2-O3-C4-C5 92°; C7-C9-S10-H32 -176°; C9-C11-C12-N13 -12°; C12-N13-C14-C15 -137°,1.02
3,C1-C2-O3-C4 77°; C2-O3-C4-C5 6°; C7-C9-S10-H32 180°; C9-C11-C12-N13 -2°; C12-N13-C14-C15 -127°,1.28

CCOc1ccc(C)c(S)c1/C=N/[C@@H]1CC[C@H]1C(C)(C)C:

conformer,shape,energy above the lowest (kcal/mol)
1,C1-C2-O3-C4 180°; C2-O3-C4-C5 0°; C7-C9-S10-H32 180°; C9-C11-C12-N13 0°; C12-N13-C14-C15 -129°,0.00
2,C1-C2-O3-C4 180°; C2-O3-C4-C5 0°; C7-C9-S10-H32 -178°; C9-C11-C12-N13 -7°; C12-N13-C14-C15 -132°,0.06
3,C1-C2-O3-C4 78°; C2-O3-C4-C5 5°; C7-C9-S10-H32 -179°; C9-C11-C12-N13 -2°; C12-N13-C14-C15 -130°,1.32
4,C1-C2-O3-C4 177°; C2-O3-C4-C5 69°; C7-C9-S10-H32 180°; C9-C11-C12-N13 1°; C12-N13-C14-C15 -130°,2.19
5,C1-C2-O3-C4 73°; C2-O3-C4-C5 -102°; C7-C9-S10-H32 176°; C9-C11-C12-N13 16°; C12-N13-C14-C15 -127°,2.79